A distorted molecule: computed positions (Å) and forces (eV/Å, ±0.009); atoms in the order of the SMILES, hydrogens last

c1ccc([C@H]2C[C@@H]2[C@@H]2CO2)cc1

Energy above the relaxed shape: 1.096 eV

24
positions, forces
C -1.641 -3.089 1.484 0.513 -0.690 -0.606
C -0.654 -3.326 0.535 -0.906 -0.920 0.642
C 0.110 -2.271 0.045 1.888 -8.499 -3.435
C -0.075 -1.125 0.442 -2.095 13.620 4.658
C 0.733 0.156 -0.018 -0.273 -1.899 -0.169
C 0.846 0.402 -1.498 0.210 0.163 -0.034
C 0.081 1.363 -0.633 -0.255 -0.311 0.097
C 0.643 2.712 -0.351 0.028 -0.038 0.074
C 1.210 3.550 -1.405 0.010 -0.049 -0.016
O 2.059 2.841 -0.494 -0.017 0.029 -0.005
C -1.093 -0.742 1.450 0.606 -2.358 -1.010
C -1.860 -1.793 1.942 0.089 1.193 0.146
H -2.239 -3.907 1.863 0.034 0.011 -0.025
H -0.481 -4.329 0.173 -0.033 -0.024 0.027
H 0.875 -2.454 -0.698 0.023 -0.200 -0.068
H 1.635 0.368 0.544 -0.058 -0.088 0.047
H 1.804 0.729 -1.871 -0.014 0.036 -0.062
H 0.272 -0.237 -2.152 0.009 -0.007 0.011
H -0.998 1.330 -0.707 -0.030 0.038 -0.046
H 0.254 3.209 0.532 -0.003 0.006 0.001
H 1.220 3.168 -2.419 0.003 0.002 0.011
H 1.223 4.625 -1.294 -0.006 0.008 0.005
H -1.268 0.265 1.803 0.310 0.013 -0.267
H -2.628 -1.601 2.678 -0.032 -0.036 0.026